Conformers, computed (isolated molecules, atoms numbered as in the SMILES, hydrogens last, ±0.1 kcal/mol)

CC(=O)OCCc1cccc(Br)c1

conformer: shape | relative energy (kcal/mol)
1: C1-C2-O4-C5 -179°; C2-O4-C5-C6 82°; O4-C5-C6-C7 179°; C5-C6-C7-C8 85° | 0.00
2: C1-C2-O4-C5 -173°; C2-O4-C5-C6 103°; O4-C5-C6-C7 -59°; C5-C6-C7-C8 -87° | 0.05
3: C1-C2-O4-C5 -177°; C2-O4-C5-C6 75°; O4-C5-C6-C7 52°; C5-C6-C7-C8 85° | 0.11
4: C1-C2-O4-C5 -180°; C2-O4-C5-C6 -174°; O4-C5-C6-C7 65°; C5-C6-C7-C8 88° | 0.33
5: C1-C2-O4-C5 -180°; C2-O4-C5-C6 174°; O4-C5-C6-C7 -65°; C5-C6-C7-C8 92° | 0.52

CSCN(C)C(=O)CC(N)=O

1: C1-S2-C3-N4 -65°; S2-C3-N4-C5 -71°; C3-N4-C6-O7 -4°; N4-C6-C8-C9 93°; C6-C8-C9-N10 57° | 0.00
2: C1-S2-C3-N4 64°; S2-C3-N4-C5 67°; C3-N4-C6-O7 -7°; N4-C6-C8-C9 91°; C6-C8-C9-N10 60° | 0.50
3: C1-S2-C3-N4 65°; S2-C3-N4-C5 65°; C3-N4-C6-O7 -6°; N4-C6-C8-C9 -168°; C6-C8-C9-N10 -21°; hydrogen bond N10-H···O7 1.89 Å | 0.88
4: C1-S2-C3-N4 -63°; S2-C3-N4-C5 -61°; C3-N4-C6-O7 -168°; N4-C6-C8-C9 169°; C6-C8-C9-N10 16°; hydrogen bond N10-H···O7 1.88 Å | 1.88
5: C1-S2-C3-N4 157°; S2-C3-N4-C5 67°; C3-N4-C6-O7 156°; N4-C6-C8-C9 88°; C6-C8-C9-N10 57° | 2.12